Reaction thermochemistry, computed (gas phase, 298.15 K, machine-learned potential, ±3 kJ/mol):

reaction	type	ΔH (kJ/mol)
CSc1coc(C(F)(F)F)n1 + methane (C) -> CSc1coc(C)n1 + fluoroform (FC(F)F)	exchange of groups with methane	-20.9
CSc1coc(C(F)(F)F)n1 + chlorine (ClCl) -> FC(F)(F)c1nc(SCCl)co1 + hydrogen chloride (Cl)	chlorination of a saturated carbon	-111.3
CCCNC(=O)CC(=O)O + methane (C) -> propane (CCC) + CNC(=O)CC(=O)O	exchange of groups with methane	20.5
CCCNC(=O)CC(=O)O -> CCCNC(C)=O + carbon dioxide (O=C=O)	loss of carbon dioxide	-28.1
CN(C)c1nc(C=O)c[nH]1 + hydrogen ([H][H]) -> CN(C)c1nc(CO)c[nH]1	hydrogenation of the C=O bond	-60.4
CN(C)c1nc(C=O)c[nH]1 + chlorine (ClCl) -> CN(CCl)c1nc(C=O)c[nH]1 + hydrogen chloride (Cl)	chlorination of a saturated carbon	-136.5